Molecules relaxed and distorted: calculated positions (Å); atoms in the order of the SMILES, hydrogens last

CN(C)CC(=O)/C=C/c1ccc(F)cc1

0.610 eV higher:
atom x y z
C1 -0.677 3.247 -2.640
N2 -0.849 2.061 -1.849
C3 -2.191 2.134 -1.072
C4 -0.863 0.845 -2.652
C5 -0.833 -0.424 -1.807
O6 -1.413 -1.448 -2.235
C7 -0.036 -0.440 -0.584
C8 0.086 -1.511 0.116
C9 0.773 -1.675 1.405
C10 1.488 -0.660 2.027
C11 2.161 -0.876 3.190
C12 2.145 -2.145 3.797
F13 2.793 -2.279 4.941
C14 1.520 -3.181 3.219
C15 0.828 -2.975 2.031
H16 0.292 3.156 -3.119
H17 -1.444 3.364 -3.426
H18 -0.643 4.112 -2.031
H19 -2.946 2.195 -1.813
H20 -2.288 1.279 -0.476
H21 -2.120 3.050 -0.478
H22 0.042 0.843 -3.243
H23 -1.710 0.804 -3.304
H24 0.432 0.493 -0.298
H25 -0.415 -2.425 -0.246
H26 1.484 0.328 1.579
H27 2.664 -0.052 3.746
H28 1.558 -4.190 3.662
H29 0.312 -3.779 1.522

Relaxed:
atom x y z
C1 -0.670 3.230 -2.647
N2 -0.878 2.053 -1.821
C3 -2.137 2.161 -1.102
C4 -0.864 0.855 -2.640
C5 -0.836 -0.430 -1.830
O6 -1.414 -1.419 -2.237
C7 -0.041 -0.421 -0.581
C8 0.060 -1.538 0.156
C9 0.797 -1.703 1.405
C10 1.479 -0.651 2.030
C11 2.161 -0.852 3.220
C12 2.158 -2.118 3.783
F13 2.817 -2.313 4.935
C14 1.500 -3.183 3.201
C15 0.819 -2.964 2.010
H16 0.290 3.157 -3.155
H17 -1.457 3.350 -3.406
H18 -0.662 4.118 -2.018
H19 -2.998 2.228 -1.785
H20 -2.278 1.292 -0.461
H21 -2.122 3.050 -0.475
H22 0.046 0.861 -3.245
H23 -1.720 0.794 -3.326
H24 0.431 0.511 -0.309
H25 -0.461 -2.416 -0.214
H26 1.476 0.334 1.588
H27 2.689 -0.050 3.714
H28 1.522 -4.154 3.673
H29 0.295 -3.783 1.537

N#CC/C=C/[C@@H](N)O

7.115 eV higher:
atom x y z
N1 -3.068 1.464 0.757
C2 -2.632 0.551 -0.120
C3 -2.099 -0.460 -0.886
C4 -0.546 -0.309 -0.654
C5 0.201 0.450 -0.175
C6 1.663 0.513 0.003
N7 1.969 -0.010 1.423
O8 2.052 -0.708 -0.768
H9 -2.372 -0.482 -1.959
H10 -2.636 -1.399 -0.618
H11 -0.016 -1.318 -1.340
H12 -0.259 1.270 0.502
H13 2.036 1.220 -0.077
H14 2.035 0.697 2.115
H15 1.447 -0.820 1.776
H16 2.969 -0.936 -0.656

Relaxed:
atom x y z
N1 -3.213 1.457 0.593
C2 -2.747 0.635 -0.072
C3 -2.124 -0.398 -0.898
C4 -0.626 -0.443 -0.765
C5 0.093 0.366 0.008
C6 1.585 0.287 0.153
N7 2.030 -0.008 1.504
O8 2.069 -0.711 -0.715
H9 -2.403 -0.221 -1.937
H10 -2.556 -1.362 -0.622
H11 -0.124 -1.196 -1.357
H12 -0.390 1.134 0.603
H13 2.016 1.259 -0.110
H14 2.014 0.821 2.083
H15 1.428 -0.700 1.931
H16 2.951 -0.921 -0.399

C[Si](C)(C)/C=C/[C@@H]1C[C@H]1C1CC1

Relaxed:
atom x y z
C1 2.940 2.177 -1.201
Si2 1.245 1.802 -1.896
C3 1.395 0.578 -3.300
C4 0.481 3.390 -2.524
C5 0.174 1.093 -0.553
C6 -0.397 -0.120 -0.607
C7 -1.205 -0.767 0.451
C8 -1.350 -0.178 1.823
C9 -0.513 -1.408 1.637
C10 -0.937 -2.744 2.144
C11 -2.352 -3.016 2.564
C12 -1.264 -2.931 3.599
H13 3.586 2.619 -1.961
H14 3.422 1.269 -0.835
H15 2.876 2.879 -0.369
H16 1.841 -0.361 -2.969
H17 2.030 0.987 -4.088
H18 0.422 0.354 -3.741
H19 0.361 4.114 -1.717
H20 -0.503 3.204 -2.956
H21 1.106 3.849 -3.292
H22 -0.006 1.690 0.339
H23 -0.246 -0.732 -1.493
H24 -2.060 -1.329 0.095
H25 -0.832 0.744 2.039
H26 -2.313 -0.273 2.304
H27 0.556 -1.232 1.671
H28 -0.434 -3.577 1.669
H29 -3.067 -2.208 2.521
H30 -2.760 -3.988 2.337
H31 -0.951 -3.841 4.088
H32 -1.243 -2.046 4.217

0.433 eV higher:
atom x y z
C1 2.940 2.177 -1.201
Si2 1.159 1.745 -1.789
C3 1.395 0.578 -3.300
C4 0.481 3.390 -2.524
C5 0.174 1.093 -0.553
C6 -0.397 -0.120 -0.607
C7 -1.205 -0.767 0.451
C8 -1.350 -0.178 1.823
C9 -0.513 -1.408 1.637
C10 -0.937 -2.744 2.144
C11 -2.352 -3.016 2.564
C12 -1.264 -2.931 3.599
H13 3.586 2.619 -1.961
H14 3.422 1.269 -0.835
H15 2.876 2.879 -0.369
H16 1.841 -0.361 -2.969
H17 2.030 0.987 -4.088
H18 0.422 0.354 -3.741
H19 0.361 4.114 -1.717
H20 -0.503 3.204 -2.956
H21 1.106 3.849 -3.292
H22 -0.006 1.690 0.339
H23 -0.246 -0.732 -1.493
H24 -2.060 -1.329 0.095
H25 -0.832 0.744 2.039
H26 -2.313 -0.273 2.304
H27 0.556 -1.232 1.671
H28 -0.434 -3.577 1.669
H29 -3.067 -2.208 2.521
H30 -2.760 -3.988 2.337
H31 -0.951 -3.841 4.088
H32 -1.243 -2.046 4.217